**Conformers of C#Cc1cccnc1OS(C)(=O)=O (calculated, isolated molecules, atoms numbered as in the SMILES, hydrogens last, ±0.4 kJ/mol)**

conformer	shape	energy above the lowest (kJ/mol)
1	N7-C8-O9-S10 -73°; C8-O9-S10-C11 87°	0.00
2	N7-C8-O9-S10 -75°; C8-O9-S10-C11 -128°	10.67
3	N7-C8-O9-S10 0°; C8-O9-S10-C11 -180°	10.82